Bond dissociation enthalpies, computed (isolated molecules, 298.15 K, some bonds left out, ±0.5 kcal/mol):

CS(=O)(=O)C1CC(O)CCC1=O

bond: radicals formed; bond dissociation enthalpy (kcal/mol)
O-H: CS(=O)(=O)C1CC([O])CCC1=O + [H] (hydrogen atom); 107.9
C-H: [CH2]S(=O)(=O)C1CC(O)CCC1=O + [H] (hydrogen atom); 104.7
C-H: CS(=O)(=O)C1CC(O)[CH]CC1=O + [H] (hydrogen atom); 100.2
C-H: CS(=O)(=O)C1[CH]C(O)CCC1=O + [H] (hydrogen atom); 97.5
C-O: CS(=O)(=O)C1C[CH]CCC1=O + [OH] (hydroxyl radical); 96.7
C-H: CS(=O)(=O)C1C[C](O)CCC1=O + [H] (hydrogen atom); 96.0
C-H: CS(=O)(=O)[C]1CC(O)CCC1=O + [H] (hydrogen atom); 95.6
C-H: CS(=O)(=O)C1CC(O)C[CH]C1=O + [H] (hydrogen atom); 91.3
C-S: [CH3] (methyl radical) + O=C1CCC(O)CC1[S](=O)=O; 74.2
C-S: C[S](=O)=O + O=C1[CH]CC(O)CC1; 64.0

CSC1CN(CO)CCO1

O-H: CSC1CN(C[O])CCO1 + [H] (hydrogen atom); 105.6
C-H: CSC1CN(CO)C[CH]O1 + [H] (hydrogen atom); 97.5
C-H: CSC1CN([CH]O)CCO1 + [H] (hydrogen atom); 95.4
C-H: [CH2]SC1CN(CO)CCO1 + [H] (hydrogen atom); 93.8
C-H: CSC1CN(CO)[CH]CO1 + [H] (hydrogen atom); 92.8
C-H: CS[C]1CN(CO)CCO1 + [H] (hydrogen atom); 92.5
C-H: CSC1[CH]N(CO)CCO1 + [H] (hydrogen atom); 92.2
C-O: [CH2]N1CCOC(SC)C1 + [OH] (hydroxyl radical); 90.9
C-N: CSC1C[N]CCO1 + [CH2]O; 81.9
C-S: [CH3] (methyl radical) + OCN1CCOC([S])C1; 73.6
C-S: C[S] + OCN1C[CH]OCC1; 71.3

CCC1CCC(CN)CC1CO

O-H: CCC1CCC(CN)CC1C[O] + [H] (hydrogen atom); 104.3
C-H: [CH2]CC1CCC(CN)CC1CO + [H] (hydrogen atom); 101.0
N-H: CCC1CCC(C[NH])CC1CO + [H] (hydrogen atom); 99.9
C-H: CCC1CCC(CN)[CH]C1CO + [H] (hydrogen atom); 99.6
C-H: CCC1C[CH]C(CN)CC1CO + [H] (hydrogen atom); 99.3
C-H: CCC1[CH]CC(CN)CC1CO + [H] (hydrogen atom); 98.8
C-H: CCC1CCC(CN)C[C]1CO + [H] (hydrogen atom); 98.0
C-H: C[CH]C1CCC(CN)CC1CO + [H] (hydrogen atom); 97.9
C-H: CCC1CC[C](CN)CC1CO + [H] (hydrogen atom); 97.5
C-H: CC[C]1CCC(CN)CC1CO + [H] (hydrogen atom); 97.3
C-H: CCC1CCC(CN)CC1[CH]O + [H] (hydrogen atom); 94.6
C-H: CCC1CCC([CH]N)CC1CO + [H] (hydrogen atom); 92.5
C-C: [CH3] (methyl radical) + [CH2]C1CCC(CN)CC1CO; 88.3
C-C: [CH2]C (ethyl radical) + NCC1CC[CH]C(CO)C1; 86.3
C-N: [CH2]C1CCC(CC)C(CO)C1 + [NH2] (amino radical); 85.7
C-C: CCC1[CH]CC(CN)CC1 + [CH2]O; 84.4
C-C: CCC1CC[CH]CC1CO + [CH2]N; 81.6

FC(F)(F)c1ccc(C2CC2)nc1

C-F: [F] (fluorine atom) + F[C](F)c1ccc(C2CC2)nc1; 117.8
C-H: FC(F)(F)c1c[c]c(C2CC2)nc1 + [H] (hydrogen atom); 111.7
C-H: FC(F)(F)c1[c]cc(C2CC2)nc1 + [H] (hydrogen atom); 111.6
C-C: FC(F)(F)c1cc[c]nc1 + [CH]1CC1; 110.2
C-C: F[C](F)F + [c]1ccc(C2CC2)nc1; 109.1
C-H: FC(F)(F)c1ccc(C2[CH]C2)nc1 + [H] (hydrogen atom); 108.6
C-H: FC(F)(F)c1[c]nc(C2CC2)cc1 + [H] (hydrogen atom); 107.8
C-H: FC(F)(F)c1ccc([C]2CC2)nc1 + [H] (hydrogen atom); 99.6

COC1CCOCN1

C-H: COC1[CH]COCN1 + [H] (hydrogen atom); 102.1
N-H: COC1CCOC[N]1 + [H] (hydrogen atom); 99.1
C-H: [CH2]OC1CCOCN1 + [H] (hydrogen atom); 96.9
C-H: COC1CCO[CH]N1 + [H] (hydrogen atom); 96.4
C-H: COC1C[CH]OCN1 + [H] (hydrogen atom); 95.8
C-H: CO[C]1CCOCN1 + [H] (hydrogen atom); 94.9
C-O: C[O] (methoxy radical) + [CH]1CCOCN1; 87.0
C-O: [CH3] (methyl radical) + [O]C1CCOCN1; 84.0

CC1CCN(Br)CC1

C-H: [CH2]C1CCN(Br)CC1 + [H] (hydrogen atom); 102.0
C-H: CC1[CH]CN(Br)CC1 + [H] (hydrogen atom); 100.4
C-H: C[C]1CCN(Br)CC1 + [H] (hydrogen atom); 97.6
C-C: [CH3] (methyl radical) + BrN1CC[CH]CC1; 89.8
Br-N: CC1CC[N]CC1 + [Br] (bromine atom); 49.1

NC(=O)c1cnc(O)nc1

C-O: NC(=O)c1cn[c]nc1 + [OH] (hydroxyl radical); 119.1
N-H: [NH]C(=O)c1cnc(O)nc1 + [H] (hydrogen atom); 110.8
O-H: NC(=O)c1cnc([O])nc1 + [H] (hydrogen atom); 104.8
C-H: NC(=O)c1[c]nc(O)nc1 + [H] (hydrogen atom); 104.6
C-C: N[C]=O + Oc1nc[c]cn1; 103.1
C-N: [NH2] (amino radical) + O=[C]c1cnc(O)nc1; 98.6

CSCNC(=O)OCO

N-H: CSC[N]C(=O)OCO + [H] (hydrogen atom); 108.7
O-H: CSCNC(=O)OC[O] + [H] (hydrogen atom); 107.5
C-N: CSC[NH] + O=[C]OCO; 103.8
C-O: [CH2]OC(=O)NCSC + [OH] (hydroxyl radical); 101.5
C-O: CSCN[C]=O + [O]CO; 99.5
C-H: CSCNC(=O)O[CH]O + [H] (hydrogen atom); 98.2
C-H: [CH2]SCNC(=O)OCO + [H] (hydrogen atom); 94.9
C-O: CSCNC([O])=O + [CH2]O; 94.4
C-H: CS[CH]NC(=O)OCO + [H] (hydrogen atom); 92.4
C-N: [CH2]SC + [NH]C(=O)OCO; 90.8
C-S: [CH3] (methyl radical) + O=C(NC[S])OCO; 75.4
C-S: C[S] + [CH2]NC(=O)OCO; 68.1